**Computed conformers (gas phase, atoms numbered as in the SMILES, hydrogens last, from a machine-learned potential, ±0.1 kcal/mol)**

CS(=O)(=O)[C@@]1(Cl)CC[C@@H]2OCC[C@@]21CCO:

conformer: shape | relative energy (kcal/mol)
- 1: C1-S2-C5-Cl6 44°; C12-C13-C14-C15 52°; C13-C14-C15-O16 68°; C14-C15-O16-H33 -72°; hydrogen bond O16-H···O10 1.94 Å | 0.00
- 2: C1-S2-C5-Cl6 -66°; C12-C13-C14-C15 52°; C13-C14-C15-O16 68°; C14-C15-O16-H33 -71°; hydrogen bond O16-H···O10 1.94 Å | 0.65
- 3: C1-S2-C5-Cl6 -63°; C12-C13-C14-C15 -47°; C13-C14-C15-O16 -50°; C14-C15-O16-H33 -49°; hydrogen bond O16-H···O4 1.94 Å | 1.58
- 4: C1-S2-C5-Cl6 -63°; C12-C13-C14-C15 -60°; C13-C14-C15-O16 87°; C14-C15-O16-H33 180° | 1.72
- 5: C1-S2-C5-Cl6 43°; C12-C13-C14-C15 60°; C13-C14-C15-O16 -177°; C14-C15-O16-H33 -174° | 2.32

CS(=O)(=O)[C@@]1(Cl)CC[C@@H]2OCC[C@]21CCO:

- 1: C1-S2-C5-Cl6 56°; C12-C13-C14-C15 38°; C13-C14-C15-O16 48°; C14-C15-O16-H33 50° | 0.00
- 2: C1-S2-C5-Cl6 -56°; C12-C13-C14-C15 51°; C13-C14-C15-O16 -92°; C14-C15-O16-H33 178° | 0.14
- 3: C1-S2-C5-Cl6 54°; C12-C13-C14-C15 49°; C13-C14-C15-O16 -85°; C14-C15-O16-H33 -67° | 0.15
- 4: C1-S2-C5-Cl6 -55°; C12-C13-C14-C15 47°; C13-C14-C15-O16 168°; C14-C15-O16-H33 177° | 0.70
- 5: C1-S2-C5-Cl6 53°; C12-C13-C14-C15 47°; C13-C14-C15-O16 169°; C14-C15-O16-H33 176° | 1.02

CS(=O)(=O)[C@@]1(Cl)NC[C@@H](Sc2nnsn2)CS1:

- 1: C1-S2-C5-Cl6 176°; C8-C9-S10-C11 -80°; C9-S10-C11-N12 -179°; S2 on C5 equatorial; Cl6 on C5 axial; S10 on C9 axial | 0.00
- 2: C1-S2-C5-Cl6 -57°; C8-C9-S10-C11 62°; C9-S10-C11-N12 -10°; hydrogen bond N7-H···N12 2.16 Å | 0.94
- 3: C1-S2-C5-Cl6 172°; C8-C9-S10-C11 -166°; C9-S10-C11-N12 -179° | 1.63
- 4: C1-S2-C5-Cl6 172°; C8-C9-S10-C11 -73°; C9-S10-C11-N12 0° | 1.90
- 5: C1-S2-C5-Cl6 -55°; C8-C9-S10-C11 -71°; C9-S10-C11-N12 -5°; hydrogen bond N7-H···O4 2.26 Å | 2.54